Calculated enthalpies of isomers of C5H7NO (isolated molecules, 298.15 K, machine-learned potential, ±1.4 kJ/mol)

isomer,relative enthalpy (kJ/mol)
N#CCCCC=O,0.0
CC[C@@H](C#N)C=O,14.1
C=CCCN=C=O,17.4
C#C[C@@H]1C[N@]1CO,268.7